Conformers of Nc1ccc(/C=C/C=N\CF)cc1, calculated (isolated molecules, atoms numbered as in the SMILES, hydrogens last, from a machine-learned potential, ±0.1 kcal/mol):

conformer  shape                                                                       ΔE (kcal/mol)
1          H14-N1-C2-C3 157°; C4-C5-C6-C7 179°; C6-C7-C8-N9 -179°; C8-N9-C10-F11 -3°   0.00
2          H14-N1-C2-C3 26°; C4-C5-C6-C7 -178°; C6-C7-C8-N9 -178°; C8-N9-C10-F11 177°  0.75
3          H14-N1-C2-C3 -25°; C4-C5-C6-C7 -177°; C6-C7-C8-N9 25°; C8-N9-C10-F11 160°   4.07